Proton affinities of NCc1cccc(C=CCCO)c1, computed (isolated molecules, 298.15 K, ±2 kJ/mol)

| ion formed | atom | proton affinity (kJ/mol) |
| --- | --- | --- |
| [NH3+]Cc1cccc(C=CCCO)c1 | N | 930.7 |